Bonds broken and formed, computed (gas phase, 298.15 K, bond dissociation enthalpies in kcal/mol, machine-learned potential, ±0.6 kcal/mol)

C#Cc1ccccc1Br + BrBr -> Brc1ccccc1Br + C#CBr: ΔH 9.3 kcal/mol
  broken: C-C in C#Cc1ccccc1Br 139.8, Br-Br in BrBr 46.0
  formed: C-Br in Brc1ccccc1Br 81.2, C-Br in C#CBr 95.3

COC(=O)N1CC(C(C)=O)CC1=O + OO -> COO + CC(=O)C1CC(=O)N(C(=O)O)C1: ΔH -9.5 kcal/mol
  broken: O-C in COC(=O)N1CC(C(C)=O)CC1=O 98.7, O-O in OO 50.1
  formed: O-O in COO 44.1, C-O in CC(=O)C1CC(=O)N(C(=O)O)C1 114.2